Enthalpies of isomers (calculated, gas phase, 298.15 K)

C6H8N6S (±2 kJ/mol):

| isomer | enthalpy above the lowest of these (kJ/mol) |
| --- | --- |
| Cc1n[nH]nc1CSc1ncn[nH]1 | 0.0 |
| c1snnc1CCCc1nnn[nH]1 | 81.3 |

C3H8N2O2S (±0.8 kJ/mol):

| isomer | enthalpy above the lowest of these (kJ/mol) |
| --- | --- |
| CS(=O)(=O)C/N=C\N | 0.0 |
| CS(=O)(=O)C/N=C/N | 1.0 |

C14H26ClNO (±1.1 kJ/mol):

| isomer | enthalpy above the lowest of these (kJ/mol) |
| --- | --- |
| CCO[C@@H]1CC[C@@H](C)[C@@H]1[C@@H](C)N1CCC[C@@H]1Cl | 0.0 |
| CCO[C@@H]1CC[C@@H](C)[C@@H]1[C@H](C)N1CCC[C@H]1Cl | 6.0 |
| CCO[C@@H]1CC[C@@H](C)[C@@H]1[C@H](C)N1CCC[C@@H]1Cl | 6.2 |
| CCO[C@@H]1CC[C@@H](C)[C@H]1[C@@H](C)N1CCC[C@@H]1Cl | 17.8 |

C15H13Cl (±1.1 kJ/mol):

| isomer | enthalpy above the lowest of these (kJ/mol) |
| --- | --- |
| C/C(=C/c1ccccc1)c1ccc(Cl)cc1 | 0.0 |
| C/C(=C\c1ccccc1)c1ccc(Cl)cc1 | 1.2 |

C12H13NO3 (±3 kJ/mol):

| isomer | enthalpy above the lowest of these (kJ/mol) |
| --- | --- |
| CC(=O)Oc1cccc(/C=C\CC(N)=O)c1 | 0.0 |
| C=CCC(=O)Nc1cccc(OC(C)=O)c1 | 37.9 |
| C=CCNC(=O)c1cccc(OC(C)=O)c1 | 45.9 |
| N#Cc1ccc(CC(=O)C[C@@H](O)CO)cc1 | 78.4 |
| Nc1ccc([C@@H]2COC(=O)[C@H]2[C@@H]2CO2)cc1 | 126.4 |

C9H4FN7O (±1.2 kJ/mol):

| isomer | enthalpy above the lowest of these (kJ/mol) |
| --- | --- |
| Fc1cncc(/N=N/c2nc3nccnc3o2)n1 | 0.0 |
| Fc1cncc(/N=N\c2nc3nccnc3o2)n1 | 27.0 |

C10H17FOS (±1 kJ/mol):

| isomer | enthalpy above the lowest of these (kJ/mol) |
| --- | --- |
| OC[C@@H](F)[C@@H]1CCC[C@@H]2SCC[C@@H]12 | 0.0 |
| OC[C@@H](F)[C@@H]1CCC[C@@H]2SCC[C@H]12 | 1.8 |
| OC[C@@H](F)[C@@H]1CCC[C@H]2SCC[C@@H]12 | 7.4 |
| OC[C@@H](F)[C@H]1CCC[C@@H]2SCC[C@H]12 | 15.3 |

C18H30N2O3 (±1.4 kJ/mol):

| isomer | enthalpy above the lowest of these (kJ/mol) |
| --- | --- |
| C[C@@H](/C=N/O)O[C@@H]1CCC[C@@]2(NC(=O)C3CCCC3)CCC[C@@H]12 | 0.0 |
| C[C@@H](/C=N/O)O[C@@H]1CCC[C@@]2(NC(=O)C3CCCC3)CCC[C@H]12 | 2.0 |
| C[C@@H](/C=N/O)O[C@H]1CCC[C@@]2(NC(=O)C3CCCC3)CCC[C@H]12 | 13.3 |
| C[C@@H](/C=N/O)O[C@H]1CCC[C@@]2(NC(=O)C3CCCC3)CCC[C@@H]12 | 16.1 |